Heats of reaction (calculated, gas phase, 298.15 K, machine-learned potential, ±3 kJ/mol):

reaction                                                      ΔH (kJ/mol)
COCC1CC1OC + ClCl -> COCC1CC1(Cl)OC + Cl                      -129.1
c1ccc(Oc2ccn[nH]2)cc1 + ClCl -> Clc1cc(Oc2ccccc2)[nH]n1 + Cl  -117.4
COCCC(O)[Si](C)(C)C + ClCl -> COC(Cl)CC(O)[Si](C)(C)C + Cl    -144.6